**Computed conformers (gas phase, atoms numbered as in the SMILES, hydrogens last, from a machine-learned potential, ±0.004 eV)**

CO/C(C[SiH3])=N/CN

{"conformer": "1", "shape": "C1-O2-C3-C4 177°; O2-C3-C4-Si5 -84°; C3-N6-C7-N8 -179°; N6-C7-N8-H19 -56°", "energy_above_the_lowest_ev": 0.000}
{"conformer": "2", "shape": "C1-O2-C3-C4 -180°; O2-C3-C4-Si5 1°; C3-N6-C7-N8 179°; N6-C7-N8-H19 58°", "energy_above_the_lowest_ev": 0.049}
{"conformer": "3", "shape": "C1-O2-C3-C4 177°; O2-C3-C4-Si5 -86°; C3-N6-C7-N8 78°; N6-C7-N8-H19 172°", "energy_above_the_lowest_ev": 0.053}

CO/C(C[SiH3])=N\CN

{"conformer": "1", "shape": "C1-O2-C3-C4 0°; O2-C3-C4-Si5 180°; C3-N6-C7-N8 180°; N6-C7-N8-H19 58°", "energy_above_the_lowest_ev": 0.000}
{"conformer": "2", "shape": "C1-O2-C3-C4 -10°; O2-C3-C4-Si5 -176°; C3-N6-C7-N8 75°; N6-C7-N8-H19 56°", "energy_above_the_lowest_ev": 0.027}
{"conformer": "3", "shape": "C1-O2-C3-C4 -11°; O2-C3-C4-Si5 -85°; C3-N6-C7-N8 177°; N6-C7-N8-H19 -58°", "energy_above_the_lowest_ev": 0.075}
{"conformer": "4", "shape": "C1-O2-C3-C4 2°; O2-C3-C4-Si5 -180°; C3-N6-C7-N8 170°; N6-C7-N8-H19 172°", "energy_above_the_lowest_ev": 0.104}
{"conformer": "5", "shape": "C1-O2-C3-C4 -16°; O2-C3-C4-Si5 -83°; C3-N6-C7-N8 -169°; N6-C7-N8-H19 -53°", "energy_above_the_lowest_ev": 0.175}

CO/C(C[SiH3])=N/C[SiH3]

{"conformer": "1", "shape": "C1-O2-C3-C4 -178°; O2-C3-C4-Si5 89°; C3-N6-C7-Si8 -95°", "energy_above_the_lowest_ev": 0.000}
{"conformer": "2", "shape": "C1-O2-C3-C4 -177°; O2-C3-C4-Si5 89°; C3-N6-C7-Si8 122°", "energy_above_the_lowest_ev": 0.017}
{"conformer": "3", "shape": "C1-O2-C3-C4 178°; O2-C3-C4-Si5 -72°; C3-N6-C7-Si8 -110°", "energy_above_the_lowest_ev": 0.029}
{"conformer": "4", "shape": "C1-O2-C3-C4 180°; O2-C3-C4-Si5 2°; C3-N6-C7-Si8 -98°", "energy_above_the_lowest_ev": 0.043}
{"conformer": "5", "shape": "C1-O2-C3-C4 177°; O2-C3-C4-Si5 -85°; C3-N6-C7-Si8 -176°", "energy_above_the_lowest_ev": 0.057}

CO/C(C[SiH3])=N\C[SiH3]

{"conformer": "1", "shape": "C1-O2-C3-C4 2°; O2-C3-C4-Si5 180°; C3-N6-C7-Si8 -91°", "energy_above_the_lowest_ev": 0.000}
{"conformer": "2", "shape": "C1-O2-C3-C4 -14°; O2-C3-C4-Si5 -84°; C3-N6-C7-Si8 91°", "energy_above_the_lowest_ev": 0.070}
{"conformer": "3", "shape": "C1-O2-C3-C4 -19°; O2-C3-C4-Si5 -81°; C3-N6-C7-Si8 -89°", "energy_above_the_lowest_ev": 0.075}
{"conformer": "4", "shape": "C1-O2-C3-C4 0°; O2-C3-C4-Si5 -180°; C3-N6-C7-Si8 180°", "energy_above_the_lowest_ev": 0.082}

CO/C(C[Si](C)(C)C)=N/CBr

{"conformer": "1", "shape": "C1-O2-C3-C4 178°; O2-C3-C4-Si5 -64°; C3-C4-Si5-C6 -145°; C3-N9-C10-Br11 -77°", "energy_above_the_lowest_ev": 0.000}
{"conformer": "2", "shape": "C1-O2-C3-C4 -179°; O2-C3-C4-Si5 81°; C3-C4-Si5-C6 178°; C3-N9-C10-Br11 -80°", "energy_above_the_lowest_ev": 0.011}
{"conformer": "3", "shape": "C1-O2-C3-C4 -178°; O2-C3-C4-Si5 80°; C3-C4-Si5-C6 -67°; C3-N9-C10-Br11 -80°", "energy_above_the_lowest_ev": 0.013}
{"conformer": "4", "shape": "C1-O2-C3-C4 178°; O2-C3-C4-Si5 -81°; C3-C4-Si5-C6 -178°; C3-N9-C10-Br11 -180°", "energy_above_the_lowest_ev": 0.129}

CO/C(C[Si](C)(C)C)=N\CBr

{"conformer": "1", "shape": "C1-O2-C3-C4 12°; O2-C3-C4-Si5 94°; C3-C4-Si5-C6 -50°; C3-N9-C10-Br11 -80°", "energy_above_the_lowest_ev": 0.000}
{"conformer": "2", "shape": "C1-O2-C3-C4 -14°; O2-C3-C4-Si5 -93°; C3-C4-Si5-C6 56°; C3-N9-C10-Br11 81°", "energy_above_the_lowest_ev": 0.002}
{"conformer": "3", "shape": "C1-O2-C3-C4 0°; O2-C3-C4-Si5 -180°; C3-C4-Si5-C6 63°; C3-N9-C10-Br11 -80°", "energy_above_the_lowest_ev": 0.044}
{"conformer": "4", "shape": "C1-O2-C3-C4 19°; O2-C3-C4-Si5 89°; C3-C4-Si5-C6 -175°; C3-N9-C10-Br11 76°", "energy_above_the_lowest_ev": 0.047}
{"conformer": "5", "shape": "C1-O2-C3-C4 0°; O2-C3-C4-Si5 180°; C3-C4-Si5-C6 -180°; C3-N9-C10-Br11 -180°", "energy_above_the_lowest_ev": 0.090}